Computed heats of reaction (gas phase, 298.15 K, ±0.7 kcal/mol)

| reaction | type | heat of reaction (kcal/mol) |
| --- | --- | --- |
| COc1cncn1C + O[N+](=O)[O-] = COc1cnc([N+](=O)[O-])n1C + O | nitration of the aromatic ring with nitric acid | -26.4 |
| COc1cncnn1 + O[N+](=O)[O-] = COc1cnc([N+](=O)[O-])nn1 + O | nitration of the aromatic ring with nitric acid | -21.7 |
| COc1cnnc(F)n1 + ClCl = COc1nc(F)nnc1Cl + Cl | chlorination of the aromatic ring | -26.5 |
| COc1cnno1 + O[N+](=O)[O-] = COc1onnc1[N+](=O)[O-] + O | nitration of the aromatic ring with nitric acid | -18.9 |